## Calculated enthalpies of isomers (isolated molecules, 298.15 K)

### C9H9N3O (±0.02 eV)

isomer: enthalpy above the lowest of these (eV)
C#CCc1nccc(NC(C)=O)n1: 2.218
NC(=O)c1cc2cccc(N)c2[nH]1: 0.095
N#CCNc1cccc(C(N)=O)c1: 0.993
NC(=O)c1cccc2cc(N)[nH]c12: 0.000
N#Cc1cccc(NCC(N)=O)c1: 0.815
N#CCC(=O)Nc1cccc(N)c1: 0.779

### C7H9NO2 (±0.009 eV)

CC(=O)C[C@H](C#N)[C@@H]1CO1: 0.000
CC(=O)C[C@H](C#N)[C@H]1CO1: 0.035

### C7H17N3O (±0.009 eV)

CO/C(CCN)=N/CN(C)C: 0.000
CO/C(CCN)=N\CN(C)C: 0.103

### C7H12O2S (±0.02 eV)

COCOC(=S)CC1CC1: 2.406
CC/C=C/C(=O)OCSC: 0.995
CS[C@H]1CC[C@@H](C(=O)O)C1: 0.000
CC(C)[C@H]1C[C@H](S)OC1=O: 0.187